Calculated electron affinities of radicals (gas phase, 298.15 K, machine-learned potential, ±0.4 kcal/mol):

radical                         anion                          electron affinity (kcal/mol)
OCC[N]CCO                       OCC[N-]CCO                     37.5
CC(C)(C)C1=NC(Cc2ccccc2)=C[N]1  CC(C)(C)c1nc(Cc2ccccc2)c[n-]1  59.7
[O]CCNCCO                       [O-]CCNCCO                     62.5
NC(=O)[CH]C(N)=S                NC(=O)[CH-]C(N)=S              62.6
[NH]C(=S)CC(N)=O                [NH-]C(=S)CC(N)=O              77.6
[NH]C(=O)CC(N)=S                [NH-]C(=O)CC(N)=S              85.3